Bond lengths and angles (computed, isolated molecules, atoms numbered as in the SMILES, hydrogens last):

**C/N=N/Cc1ccc(F)cc1**

| bond | length (Å) |
| --- | --- |
| C1-N2 | 1.460 |
| N2=N3 | 1.239 |
| N3-C4 | 1.474 |
| C4-C5 | 1.503 |
| C5:C6 | 1.393 |
| C6:C7 | 1.390 |
| C7:C8 | 1.382 |
| C8-F9 | 1.343 |
| C8:C10 | 1.383 |
| C10:C11 | 1.389 |
| C11:C5 | 1.394 |

| angle | value (degrees) |
| --- | --- |
| C1-N2-N3 | 112.5 |
| N2-N3-C4 | 112.1 |
| N3-C4-C5 | 109.0 |
| C4-C5-C6 | 121.1 |
| C4-C5-C11 | 119.8 |
| C6-C5-C11 | 119.0 |
| C5-C6-C7 | 120.9 |
| C6-C7-C8 | 118.4 |
| C7-C8-F9 | 118.8 |
| C7-C8-C10 | 122.4 |
| F9-C8-C10 | 118.8 |
| C8-C10-C11 | 118.4 |
| C10-C11-C5 | 120.9 |

**CCc1cnc(C(N)=O)cn1**

| bond | length (Å) |
| --- | --- |
| C1-C2 | 1.527 |
| C2-C3 | 1.498 |
| C3:C4 | 1.396 |
| C4:N5 | 1.331 |
| N5:C6 | 1.334 |
| C6-C7 | 1.501 |
| C7-N8 | 1.349 |
| C7=O9 | 1.218 |
| C6:C10 | 1.392 |
| C10:N11 | 1.331 |
| N11:C3 | 1.338 |

| angle | value (degrees) |
| --- | --- |
| C1-C2-C3 | 111.3 |
| C2-C3-C4 | 122.0 |
| C2-C3-N11 | 117.3 |
| C4-C3-N11 | 120.7 |
| C3-C4-N5 | 122.5 |
| C4-N5-C6 | 116.3 |
| N5-C6-C7 | 118.5 |
| N5-C6-C10 | 121.7 |
| C7-C6-C10 | 119.8 |
| C6-C7-N8 | 114.1 |
| C6-C7-O9 | 121.3 |
| N8-C7-O9 | 124.6 |
| C6-C10-N11 | 121.8 |
| C10-N11-C3 | 116.9 |

**O=CCC(=O)C1CCC1**

| bond | length (Å) |
| --- | --- |
| O1=C2 | 1.205 |
| C2-C3 | 1.511 |
| C3-C4 | 1.522 |
| C4=O5 | 1.211 |
| C4-C6 | 1.496 |
| C6-C7 | 1.536 |
| C7-C8 | 1.545 |
| C8-C9 | 1.545 |
| C9-C6 | 1.559 |

| angle | value (degrees) |
| --- | --- |
| O1-C2-C3 | 123.6 |
| C2-C3-C4 | 108.9 |
| C3-C4-O5 | 120.2 |
| C3-C4-C6 | 116.2 |
| O5-C4-C6 | 123.4 |
| C4-C6-C7 | 119.2 |
| C4-C6-C9 | 115.4 |
| C7-C6-C9 | 88.6 |
| C6-C7-C8 | 88.3 |
| C7-C8-C9 | 88.9 |
| C8-C9-C6 | 87.5 |

**CO[C@](C)(O)C=O**

| bond | length (Å) |
| --- | --- |
| C1-O2 | 1.421 |
| O2-C3 | 1.412 |
| C3-C4 | 1.510 |
| C3-O5 | 1.389 |
| C3-C6 | 1.528 |
| C6=O7 | 1.207 |

| angle | value (degrees) |
| --- | --- |
| C1-O2-C3 | 114.5 |
| O2-C3-C4 | 106.2 |
| O2-C3-O5 | 112.6 |
| O2-C3-C6 | 106.9 |
| C4-C3-O5 | 110.7 |
| C4-C3-C6 | 111.0 |
| O5-C3-C6 | 109.3 |
| C3-C6-O7 | 122.4 |